Computed deprotonation enthalpies (isolated molecules, 298.15 K, machine-learned potential, ±0.02 eV)

**O=CC1CCC1C(F)F**

| ion formed | atom | deprotonation enthalpy (eV) |
| --- | --- | --- |
| O=C[C-]1CCC1C(F)F | C | 15.529 |

**O=CC1CCC1c1ccc(C(F)(F)F)cc1**

| ion formed | atom | deprotonation enthalpy (eV) |
| --- | --- | --- |
| O=C[C-]1CCC1c1ccc(C(F)(F)F)cc1 | C | 15.377 |

**nitrocyclobutane, O=[N+]([O-])C1CCC1**

| ion formed | atom | deprotonation enthalpy (eV) |
| --- | --- | --- |
| O=[N+]([O-])[C-]1CCC1 | C | 15.546 |

**O=[N+]([O-])C1CCC1CO**

| ion formed | atom | deprotonation enthalpy (eV) |
| --- | --- | --- |
| O=[N+]([O-])[C-]1CCC1CO | C | 15.029 |
| O=[N+]([O-])C1CCC1C[O-] | O | 15.744 |

**OB(O)C1CCC1F**

| ion formed | atom | deprotonation enthalpy (eV) |
| --- | --- | --- |
| [O-]B(O)C1CCC1F | O | 15.387 |

**OCC1CCC1B(O)O**

| ion formed | atom | deprotonation enthalpy (eV) |
| --- | --- | --- |
| [O-]B(O)C1CCC1CO | O | 15.051 |

**OCC1CCC1c1cccs1**

| ion formed | atom | deprotonation enthalpy (eV) |
| --- | --- | --- |
| [O-]CC1CCC1c1cccs1 | O | 16.025 |

**OCCC1CCC1Br**

| ion formed | atom | deprotonation enthalpy (eV) |
| --- | --- | --- |
| [O-]CCC1CCC1Br | O | 15.988 |

**OCCC1CCC1Cc1ccccc1**

| ion formed | atom | deprotonation enthalpy (eV) |
| --- | --- | --- |
| [O-]CCC1CCC1Cc1ccccc1 | O | 15.914 |

**mercaptocyclobutane, SC1CCC1**

| ion formed | atom | deprotonation enthalpy (eV) |
| --- | --- | --- |
| [S-]C1CCC1 | S | 15.308 |